Reaction thermochemistry, calculated (gas phase, 298.15 K, machine-learned potential, ±0.7 kcal/mol)

| reaction | type | ΔH (kcal/mol) | ΔG (kcal/mol) | log10 K |
| --- | --- | --- | --- | --- |
| O=S1CNCC1C(F)F + water (O) ⇌ FC(F)C1CNCS1 + hydrogen peroxide (OO) | reverse of the oxidation of the sulfur atom with hydrogen peroxide | 49.3 | 48.2 | -35.3 |
| CC1CNCS1 + FCF ⇌ FC(F)C1CNCS1 + methane (C) | reverse of the exchange of groups with methane | -8.7 | -6.8 | 5.0 |
| FC(F)C1NCC1Cl + hydrogen bromide (Br) ⇌ FC(F)C1NCC1Br + hydrogen chloride (Cl) | reverse of the exchange of bromine for chlorine | -1.6 | -1.6 | 1.2 |
| CC1NCC1Br + FCF ⇌ FC(F)C1NCC1Br + methane (C) | reverse of the exchange of groups with methane | -6.1 | -4.6 | 3.4 |
| CC1NCCC1COc1nnns1 + FCF ⇌ FC(F)C1NCCC1COc1nnns1 + methane (C) | reverse of the exchange of groups with methane | -8.7 | -6.3 | 4.6 |
| FC(F)C1NC(Cl)CC1COc1nnns1 + hydrogen chloride (Cl) ⇌ FC(F)C1NCCC1COc1nnns1 + chlorine (ClCl) | reverse of the chlorination of a saturated carbon | 35.7 | 35.1 | -25.8 |
| FC(F)C1NCC(Cl)CN1 + hydrogen chloride (Cl) ⇌ FC(F)C1NCCCN1 + chlorine (ClCl) | reverse of the chlorination of a saturated carbon | 31.2 | 30.7 | -22.5 |
| FC(F)(Cl)C1NCCCN1 + hydrogen chloride (Cl) ⇌ FC(F)C1NCCCN1 + chlorine (ClCl) | reverse of the chlorination of a saturated carbon | 29.4 | 28.5 | -20.9 |
| FC(F)C1NCC(Cl)CS1 + hydrogen chloride (Cl) ⇌ FC(F)C1NCCCS1 + chlorine (ClCl) | reverse of the chlorination of a saturated carbon | 31.3 | 30.8 | -22.6 |
| O=S1CCCNC1C(F)F + water (O) ⇌ FC(F)C1NCCCS1 + hydrogen peroxide (OO) | reverse of the oxidation of the sulfur atom with hydrogen peroxide | 51.0 | 49.5 | -36.3 |
| O=S1CNc2n[nH]nc2C1C(F)F + water (O) ⇌ FC(F)C1SCNc2n[nH]nc21 + hydrogen peroxide (OO) | reverse of the oxidation of the sulfur atom with hydrogen peroxide | 47.7 | 46.4 | -34.0 |
| FC(F)(Cl)C1SCNc2n[nH]nc21 + hydrogen chloride (Cl) ⇌ FC(F)C1SCNc2n[nH]nc21 + chlorine (ClCl) | reverse of the chlorination of a saturated carbon | 28.4 | 27.4 | -20.1 |
| FC(F)(Cl)CCC#Cc1nnc(Br)[nH]1 + hydrogen chloride (Cl) ⇌ FC(F)CCC#Cc1nnc(Br)[nH]1 + chlorine (ClCl) | reverse of the chlorination of a saturated carbon | 29.6 | 28.6 | -21.0 |
| FC(F)CCC#Cc1nnc(Cl)[nH]1 + hydrogen bromide (Br) ⇌ FC(F)CCC#Cc1nnc(Br)[nH]1 + hydrogen chloride (Cl) | reverse of the exchange of bromine for chlorine | -1.0 | -0.9 | 0.6 |
| CCSc1cnc2c(c1)SCCC2 + FCF ⇌ FC(F)CSc1cnc2c(c1)SCCC2 + methane (C) | reverse of the exchange of groups with methane | -7.0 | -4.8 | 3.5 |
| CC(F)F + CSc1cnc2c(c1)SCCC2 ⇌ FC(F)CSc1cnc2c(c1)SCCC2 + methane (C) | reverse of the exchange of groups with methane | -0.2 | 2.3 | -1.7 |